**Bond lengths and angles (computed, gas phase, atoms numbered as in the SMILES, hydrogens last)**

NN[C@]1(Br)[C@@H](S(N)(=O)=O)SC[C@]1(OC(F)(F)F)C(F)(F)F:

bond	length (Å)
N1-N2	1.413
N2-C3	1.399
C3-Br4	2.051
C3-C5	1.534
C5-S6	1.801
S6-N7	1.606
S6=O8	1.426
S6=O9	1.430
C5-S10	1.806
S10-C11	1.816
C11-C12	1.530
C12-O13	1.429
O13-C14	1.353
C14-F15	1.331
C14-F16	1.330
C14-F17	1.318
C12-C18	1.558
C18-F19	1.329
C18-F20	1.333
C18-F21	1.328
C12-C3	1.564

angle	value (degrees)
N1-N2-C3	119.3
N2-C3-Br4	111.5
N2-C3-C5	110.2
N2-C3-C12	115.9
Br4-C3-C5	109.1
Br4-C3-C12	103.8
C5-C3-C12	106.0
C3-C5-S6	118.7
C3-C5-S10	109.2
S6-C5-S10	112.8
C5-S6-N7	108.5
C5-S6-O8	103.9
C5-S6-O9	105.0
N7-S6-O8	106.4

NN[C@]1(Br)[C@@H](S(N)(=O)=O)SC[C@@]1(OC(F)(F)F)C(F)(F)F:

bond	length (Å)
N1-N2	1.409
N2-C3	1.393
C3-Br4	2.062
C3-C5	1.538
C5-S6	1.807
S6-N7	1.614
S6=O8	1.423
S6=O9	1.428
C5-S10	1.812
S10-C11	1.815
C11-C12	1.527
C12-O13	1.431
O13-C14	1.357
C14-F15	1.327
C14-F16	1.319
C14-F17	1.331
C12-C18	1.548
C18-F19	1.337
C18-F20	1.325
C18-F21	1.330
C12-C3	1.578

angle	value (degrees)
N1-N2-C3	120.1
N2-C3-Br4	110.9
N2-C3-C5	110.3
N2-C3-C12	117.3
Br4-C3-C5	108.3
Br4-C3-C12	107.3
C5-C3-C12	102.1
C3-C5-S6	119.5
C3-C5-S10	108.7
S6-C5-S10	111.7
C5-S6-N7	111.2
C5-S6-O8	103.4
C5-S6-O9	105.7
N7-S6-O8	106.6

NN[C@]1(Br)CC[C@H]2SCCC[C@H]2COC1:

bond	length (Å)
N1-N2	1.412
N2-C3	1.395
C3-Br4	2.097
C3-C5	1.526
C5-C6	1.542
C6-C7	1.532
C7-S8	1.820
S8-C9	1.809
C9-C10	1.521
C10-C11	1.525
C11-C12	1.526
C12-C13	1.522
C13-O14	1.421
O14-C15	1.405
C15-C3	1.531
C12-C7	1.531

angle	value (degrees)
N1-N2-C3	118.7
N2-C3-Br4	110.0
N2-C3-C5	114.1
N2-C3-C15	111.2
Br4-C3-C5	103.8
Br4-C3-C15	100.2
C5-C3-C15	116.2
C3-C5-C6	116.9
C5-C6-C7	120.7
C6-C7-S8	109.5
C6-C7-C12	117.8
S8-C7-C12	109.2
C7-S8-C9	99.5
S8-C9-C10	112.5

NN[C@]1(C(=O)NC2CCCCCCC2)CO1:

bond	length (Å)
N1-N2	1.431
N2-C3	1.423
C3-C4	1.519
C4=O5	1.217
C4-N6	1.349
N6-C7	1.456
C7-C8	1.528
C8-C9	1.524
C9-C10	1.532
C10-C11	1.536
C11-C12	1.529
C12-C13	1.529
C13-C14	1.535
C3-C15	1.462
C15-O16	1.428
O16-C3	1.427
C14-C7	1.528

angle	value (degrees)
N1-N2-C3	113.0
N2-C3-C4	115.4
N2-C3-C15	121.3
N2-C3-O16	117.0
C4-C3-C15	117.5
C4-C3-O16	114.1
C15-C3-O16	59.3
C3-C4-O5	121.7
C3-C4-N6	113.7
O5-C4-N6	124.6
C4-N6-C7	122.2
N6-C7-C8	111.1
N6-C7-C14	108.0
C8-C7-C14	116.6